Enthalpies of homolysis (calculated, isolated molecules, 298.15 K, ±0.5 kcal/mol)

**CCc1cc(C(F)(F)F)[nH]n1**

| bond | radicals formed | enthalpy of homolysis (kcal/mol) |
| --- | --- | --- |
| C-C | [CH3] + [CH2]c1cc(C(F)(F)F)[nH]n1 | 80.2 |
| C-H | C[CH]c1cc(C(F)(F)F)[nH]n1 + [H] | 89.4 |
| C-H | [CH2]Cc1cc(C(F)(F)F)[nH]n1 + [H] | 101.6 |
| N-H | CCC1=N[N]C(C(F)(F)F)=C1 + [H] | 106.2 |
| C-C | [CH2]C + FC(F)(F)c1c[c]n[nH]1 | 109.2 |
| C-C | CCc1c[c][nH]n1 + F[C](F)F | 114.5 |
| C-F | CCc1cc([C](F)F)[nH]n1 + [F] | 119.6 |
| C-H | CCc1[c]c(C(F)(F)F)[nH]n1 + [H] | 121.0 |

**CCc1cc(C(F)(F)F)n[nH]1**

| bond | radicals formed | enthalpy of homolysis (kcal/mol) |
| --- | --- | --- |
| C-C | [CH3] + [CH2]c1cc(C(F)(F)F)n[nH]1 | 78.0 |
| C-H | C[CH]c1cc(C(F)(F)F)n[nH]1 + [H] | 87.6 |
| C-H | [CH2]Cc1cc(C(F)(F)F)n[nH]1 + [H] | 101.4 |
| N-H | CCC1=CC(C(F)(F)F)=N[N]1 + [H] | 107.3 |
| C-C | [CH2]C + FC(F)(F)c1c[c][nH]n1 | 111.1 |
| C-C | CCc1c[c]n[nH]1 + F[C](F)F | 114.0 |
| C-F | CCc1cc([C](F)F)n[nH]1 + [F] | 121.3 |
| C-H | CCc1[c]c(C(F)(F)F)n[nH]1 + [H] | 121.8 |

**CCc1cc(C=O)n[nH]1**

| bond | radicals formed | enthalpy of homolysis (kcal/mol) |
| --- | --- | --- |
| C-C | [CH3] + [CH2]c1cc(C=O)n[nH]1 | 78.1 |
| C-H | C[CH]c1cc(C=O)n[nH]1 + [H] | 87.6 |
| C-H | CCc1cc([C]=O)n[nH]1 + [H] | 92.1 |
| C-H | [CH2]Cc1cc(C=O)n[nH]1 + [H] | 101.3 |
| C-C | CCc1c[c]n[nH]1 + [CH]=O | 104.2 |
| N-H | CCC1=CC(C=O)=N[N]1 + [H] | 107.0 |
| C-C | [CH2]C + O=Cc1c[c][nH]n1 | 110.5 |
| C-H | CCc1[c]c(C=O)n[nH]1 + [H] | 121.9 |

**CCc1cc(CO)[nH]n1**

| bond | radicals formed | enthalpy of homolysis (kcal/mol) |
| --- | --- | --- |
| C-C | [CH3] + [CH2]c1cc(CO)[nH]n1 | 79.5 |
| C-O | [CH2]c1cc(CC)n[nH]1 + [OH] | 81.3 |
| C-H | CCc1cc([CH]O)[nH]n1 + [H] | 84.6 |
| C-H | C[CH]c1cc(CO)[nH]n1 + [H] | 89.4 |
| C-H | [CH2]Cc1cc(CO)[nH]n1 + [H] | 101.5 |
| N-H | CCC1=N[N]C(CO)=C1 + [H] | 103.7 |
| O-H | CCc1cc(C[O])[nH]n1 + [H] | 105.4 |
| C-C | CCc1c[c][nH]n1 + [CH2]O | 106.6 |
| C-C | [CH2]C + OCc1c[c]n[nH]1 | 108.0 |
| C-H | CCc1[c]c(CO)[nH]n1 + [H] | 120.1 |

**CCc1cc(Cl)[nH]n1**

| bond | radicals formed | enthalpy of homolysis (kcal/mol) |
| --- | --- | --- |
| C-C | [CH3] + [CH2]c1cc(Cl)[nH]n1 | 79.9 |
| C-H | C[CH]c1cc(Cl)[nH]n1 + [H] | 89.6 |
| C-Cl | CCc1c[c][nH]n1 + [Cl] | 100.5 |
| N-H | CCC1=N[N]C(Cl)=C1 + [H] | 101.3 |
| C-H | [CH2]Cc1cc(Cl)[nH]n1 + [H] | 101.6 |
| C-C | [CH2]C + Clc1c[c]n[nH]1 | 108.3 |
| C-H | CCc1[c]c(Cl)[nH]n1 + [H] | 121.3 |

**CCc1cc(F)[nH]n1**

| bond | radicals formed | enthalpy of homolysis (kcal/mol) |
| --- | --- | --- |
| C-C | [CH3] + [CH2]c1cc(F)[nH]n1 | 79.8 |
| C-H | C[CH]c1cc(F)[nH]n1 + [H] | 89.1 |
| N-H | CCC1=N[N]C(F)=C1 + [H] | 99.3 |
| C-H | [CH2]Cc1cc(F)[nH]n1 + [H] | 101.6 |
| C-C | [CH2]C + Fc1c[c]n[nH]1 | 108.1 |
| C-H | CCc1[c]c(F)[nH]n1 + [H] | 121.6 |
| C-F | CCc1c[c][nH]n1 + [F] | 128.0 |

**CCc1cc(N)n[nH]1**

| bond | radicals formed | enthalpy of homolysis (kcal/mol) |
| --- | --- | --- |
| C-C | [CH3] + [CH2]c1cc(N)n[nH]1 | 76.8 |
| C-H | C[CH]c1cc(N)n[nH]1 + [H] | 86.8 |
| N-H | CCc1cc([NH])n[nH]1 + [H] | 89.9 |
| N-H | CCC1=CC(N)=N[N]1 + [H] | 91.4 |
| C-H | [CH2]Cc1cc(N)n[nH]1 + [H] | 101.3 |
| C-N | CCc1c[c]n[nH]1 + [NH2] | 108.8 |
| C-C | [CH2]C + Nc1c[c][nH]n1 | 109.3 |
| C-H | CCc1[c]c(N)n[nH]1 + [H] | 120.5 |